Reaction energies (computed, gas phase, 298.15 K, from a machine-learned potential, ±3 kJ/mol):

| reaction | heat of reaction (kJ/mol) | ΔG (kJ/mol) |
| --- | --- | --- |
| CC(C)CC=NCN(C)C + ClCl -> CC(C)CC=NC(Cl)N(C)C + Cl | -147.9 | -146.2 |
| CC(C)CC=NCN(C)C + ClCl -> CC(C)CC=NCN(C)CCl + Cl | -134.6 | -131.0 |
| CC(C)CC=NCN(C)C + C -> C=NCN(C)C + CCC(C)C | 38.6 | 29.2 |
| CC(C)CC=NCN(C)C + [H][H] -> CC(C)CCNCN(C)C | -80.3 | -43.0 |